Computed geometry (isolated molecules, Å, at the energy minimum):

20
C5H11BO2S
C 1.7603 0.0839 -0.2701
H -0.4763 1.0891 0.8782
B -1.9118 -0.5877 0.6898
H 1.3673 0.4412 -2.3920
H 2.5388 -0.5800 -0.6375
H -3.1733 -1.9765 0.2153
H -1.0968 1.3740 -1.4917
H 1.2273 1.8751 -1.3971
H -2.1953 0.3109 2.3980
H 3.1219 0.5329 1.6444
H 0.5179 -1.6504 0.0103
H -0.7935 -0.3310 -1.7936
C -0.5972 0.1757 0.2851
C 0.6656 -0.6773 0.4876
O -2.3960 -1.5469 -0.1480
C 1.0236 0.8041 -1.4251
S 2.5576 1.3600 0.7559
H 0.9220 -0.8485 1.5325
O -2.5880 -0.3768 1.8611
C -0.4742 0.5284 -1.2029

Structure: OB(O)[C@@H]1CC[C@@H](S)C1

23
C8H14O
C -1.6312 0.2737 -1.5503
C 0.8920 0.7897 2.4529
C -1.1989 0.8034 -0.1819
H -1.9327 1.0575 -2.2467
H -0.8230 -0.8491 1.1814
H -0.0499 0.6913 2.9735
H -0.6178 -1.1669 -2.8608
H -2.0423 1.0341 0.4664
H 2.7254 -0.4456 2.1852
C -0.4053 -0.4971 -2.0240
C -0.2824 -0.2949 0.4099
H -0.5458 -2.1635 -0.6932
H 1.5914 0.8255 0.3579
H 1.0864 -1.5091 -0.8242
H -2.4670 -0.4228 -1.4511
H 0.3592 0.9487 -3.0890
H 1.2059 -1.4114 2.4531
H -0.6222 1.7194 -0.3089
C 1.6479 -0.4768 2.1388
C 0.9557 0.2790 1.0436
O 0.6593 0.3895 -2.3698
C 0.0320 -1.2425 -0.7743
H 1.4632 1.6679 2.7115

Structure: O[C@@H]1CC[C@H](C2CC2)C1